Bond dissociation enthalpies (computed, gas phase, 298.15 K, from a machine-learned potential, ±0.5 kcal/mol)

COc1cc(NC(C)=O)no1:

| bond | radicals formed | bond dissociation enthalpy (kcal/mol) |
| --- | --- | --- |
| C-O | [CH3] + CC(=O)Nc1cc([O])on1 | 55.2 |
| C-O | C[O] + CC(=O)Nc1c[c]on1 | 109.9 |
| C-N | COc1c[c]no1 + CC([NH])=O | 115.8 |
| C-N | COc1cc([NH])no1 + C[C]=O | 86.6 |
| C-C | COc1cc(N[C]=O)no1 + [CH3] | 89.6 |
| C-H | [CH2]Oc1cc(NC(C)=O)no1 + [H] | 100.1 |
| C-H | COc1[c]c(NC(C)=O)no1 + [H] | 122.4 |
| N-H | COc1cc([N]C(C)=O)no1 + [H] | 101.8 |
| C-H | [CH2]C(=O)Nc1cc(OC)on1 + [H] | 98.1 |

COc1cc(OC(C)=O)on1:

| bond | radicals formed | bond dissociation enthalpy (kcal/mol) |
| --- | --- | --- |
| C-O | [CH3] + CC(=O)Oc1cc([O])no1 | 70.5 |
| C-O | C[O] + CC(=O)Oc1c[c]no1 | 108.2 |
| C-O | COc1c[c]on1 + CC([O])=O | 105.5 |
| C-O | COc1cc([O])on1 + C[C]=O | 65.1 |
| C-C | COc1cc(O[C]=O)on1 + [CH3] | 96.4 |
| C-H | [CH2]Oc1cc(OC(C)=O)on1 + [H] | 99.8 |
| C-H | COc1[c]c(OC(C)=O)on1 + [H] | 123.0 |
| C-H | [CH2]C(=O)Oc1cc(OC)no1 + [H] | 98.2 |

COc1cc(S)no1:

| bond | radicals formed | bond dissociation enthalpy (kcal/mol) |
| --- | --- | --- |
| C-O | [CH3] + [O]c1cc(S)no1 | 56.0 |
| C-O | C[O] + Sc1c[c]on1 | 109.3 |
| C-S | COc1c[c]no1 + [SH] | 91.4 |
| C-H | [CH2]Oc1cc(S)no1 + [H] | 99.7 |
| C-H | COc1[c]c(S)no1 + [H] | 122.2 |
| S-H | COc1cc([S])no1 + [H] | 84.1 |